# Reaction enthalpies from bond strengths, calculated (isolated molecules, 298.15 K, bond dissociation enthalpies in kcal/mol, machine-learned potential, ±0.6 kcal/mol)

Nc1cccc(C(=O)OC[N+](=O)[O-])c1 + chloromethane (CCl) -> methane (C) + Nc1cccc(C(=O)OC(Cl)[N+](=O)[O-])c1; broken H-C in Nc1cccc(C(=O)OC[N+](=O)[O-])c1 99.7, C-Cl in chloromethane (CCl) 83.6; formed H-C in methane (C) 104.7, C-Cl in Nc1cccc(C(=O)OC(Cl)[N+](=O)[O-])c1 77.8; ΔH 183.3 - 182.5 = 0.8 kcal/mol